## Conformers of C=C[C@@H](Nc1ccc(N)cc1)C(=O)O, computed (isolated molecules, atoms numbered as in the SMILES, hydrogens last, machine-learned potential, ±0.4 kJ/mol)

conformer	shape	ΔE (kJ/mol)
1	C1-C2-C3-N4 -12°; C2-C3-N4-C5 -157°; C3-N4-C5-C6 -27°; C7-C8-N9-H22 -155°; C2-C3-C12-O13 78°	0.00
2	C1-C2-C3-N4 -11°; C2-C3-N4-C5 -158°; C3-N4-C5-C6 -27°; C7-C8-N9-H22 154°; C2-C3-C12-O13 78°	0.30
3	C1-C2-C3-N4 127°; C2-C3-N4-C5 -157°; C3-N4-C5-C6 157°; C7-C8-N9-H22 29°; C2-C3-C12-O13 83°	0.45
4	C1-C2-C3-N4 130°; C2-C3-N4-C5 -93°; C3-N4-C5-C6 -156°; C7-C8-N9-H22 155°; C2-C3-C12-O13 -123°; hydrogen bond N4-H···O13 2.15 Å	1.61
5	C1-C2-C3-N4 18°; C2-C3-N4-C5 52°; C3-N4-C5-C6 -157°; C7-C8-N9-H22 29°; C2-C3-C12-O13 26°	6.06